## Effects of one substituent (calculated, gas phase, 298.15 K, machine-learned potential, ±0.5 kcal/mol)

### Bond dissociation enthalpy

substituent: molecule; product; bond dissociation enthalpy (kcal/mol)
aminomethyl: NCCNC(=O)C(N)N; [NH]C(N)C(=O)NCCN + [H]; 99.0
carboxy: NC(N)C(=O)NCC(=O)O; [NH]C(N)C(=O)NCC(=O)O + [H]; 100.4
methyl: CCNC(=O)C(N)N; CCNC(=O)C([NH])N + [H]; 100.5
H: CNC(=O)C(N)N; CNC(=O)C([NH])N + [H]; 100.5
ethyl: CCCNC(=O)C(N)N; CCCNC(=O)C([NH])N + [H]; 100.5
dimethylamino: CN(C)CNC(=O)C(N)N; CN(C)CNC(=O)C([NH])N + [H]; 100.6
amino: NCNC(=O)C(N)N; [NH]C(N)C(=O)NCN + [H]; 100.6
methoxycarbonyl: COC(=O)CNC(=O)C(N)N; COC(=O)CNC(=O)C([NH])N + [H]; 100.6
acetoxy: CC(=O)OCNC(=O)C(N)N; CC(=O)OCNC(=O)C([NH])N + [H]; 100.7
formyl: NC(N)C(=O)NCC=O; [NH]C(N)C(=O)NCC=O + [H]; 100.7
fluoromethyl: NC(N)C(=O)NCCF; [NH]C(N)C(=O)NCCF + [H]; 100.7
ethynyl: C#CCNC(=O)C(N)N; C#CCNC(=O)C([NH])N + [H]; 100.7
hydroxy: NC(N)C(=O)NCO; [NH]C(N)C(=O)NCO + [H]; 100.8
acetamido: CC(=O)NCNC(=O)C(N)N; CC(=O)NCNC(=O)C([NH])N + [H]; 100.8
mercapto: NC(N)C(=O)NCS; [NH]C(N)C(=O)NCS + [H]; 100.8
fluoro: NC(N)C(=O)NCF; [NH]C(N)C(=O)NCF + [H]; 100.9
chloro: NC(N)C(=O)NCCl; [NH]C(N)C(=O)NCCl + [H]; 100.9
bromo: NC(N)C(=O)NCBr; [NH]C(N)C(=O)NCBr + [H]; 101.0
cyano: N#CCNC(=O)C(N)N; N#CCNC(=O)C([NH])N + [H]; 101.1
methylsulfonyl: CS(=O)(=O)CNC(=O)C(N)N; CS(=O)(=O)CNC(=O)C([NH])N + [H]; 101.3

dimethylamino: CN(C)c1ccc(N(C)C)o1; CN(C)c1[c]cc(N(C)C)o1 + [H]; 115.2
methoxy: COc1ccc(N(C)C)o1; COc1[c]cc(N(C)C)o1 + [H]; 117.6
phenyl: CN(C)c1ccc(-c2ccccc2)o1; CN(C)c1c[c]c(-c2ccccc2)o1 + [H]; 119.1
tert-butyl: CN(C)c1ccc(C(C)(C)C)o1; CN(C)c1c[c]c(C(C)(C)C)o1 + [H]; 119.1
aminomethyl: CN(C)c1ccc(CN)o1; CN(C)c1c[c]c(CN)o1 + [H]; 119.2
hydroxymethyl: CN(C)c1ccc(CO)o1; CN(C)c1c[c]c(CO)o1 + [H]; 119.2
ethyl: CCc1ccc(N(C)C)o1; CCc1[c]cc(N(C)C)o1 + [H]; 119.3
methyl: Cc1ccc(N(C)C)o1; Cc1[c]cc(N(C)C)o1 + [H]; 119.3
benzyl: CN(C)c1ccc(Cc2ccccc2)o1; CN(C)c1c[c]c(Cc2ccccc2)o1 + [H]; 119.3
H: CN(C)c1ccco1; CN(C)c1c[c]co1 + [H]; 119.4
vinyl: C=Cc1ccc(N(C)C)o1; C=Cc1[c]cc(N(C)C)o1 + [H]; 119.4
mercapto: CN(C)c1ccc(S)o1; CN(C)c1c[c]c(S)o1 + [H]; 119.5
methylthio: CSc1ccc(N(C)C)o1; CSc1[c]cc(N(C)C)o1 + [H]; 119.6
formyl: CN(C)c1ccc(C=O)o1; CN(C)c1c[c]c(C=O)o1 + [H]; 119.6
ethynyl: C#Cc1ccc(N(C)C)o1; C#Cc1[c]cc(N(C)C)o1 + [H]; 119.9
methoxycarbonyl: COC(=O)c1ccc(N(C)C)o1; COC(=O)c1[c]cc(N(C)C)o1 + [H]; 120.1
carboxy: CN(C)c1ccc(C(=O)O)o1; CN(C)c1c[c]c(C(=O)O)o1 + [H]; 120.2
cyano: CN(C)c1ccc(C#N)o1; CN(C)c1c[c]c(C#N)o1 + [H]; 120.3
trifluoromethyl: CN(C)c1ccc(C(F)(F)F)o1; CN(C)c1c[c]c(C(F)(F)F)o1 + [H]; 120.5
chloro: CN(C)c1ccc(Cl)o1; CN(C)c1c[c]c(Cl)o1 + [H]; 120.7

### Deprotonation enthalpy

substituent: molecule; product; deprotonation enthalpy (kcal/mol)
methylsulfonyl: CC(=O)OCC(=O)CS(C)(=O)=O; CC(=O)O[CH-]C(=O)CS(C)(=O)=O; 342.0
carbamoyl: CC(=O)OCC(=O)CC(N)=O; CC(=O)O[CH-]C(=O)CC(N)=O; 345.9
nitro: CC(=O)OCC(=O)C[N+](=O)[O-]; CC(=O)O[CH-]C(=O)C[N+](=O)[O-]; 346.1
bromo: CC(=O)OCC(=O)CBr; CC(=O)O[CH-]C(=O)CBr; 347.9
chloro: CC(=O)OCC(=O)CCl; CC(=O)O[CH-]C(=O)CCl; 349.0
4-chlorophenyl: CC(=O)OCC(=O)Cc1ccc(Cl)cc1; CC(=O)O[CH-]C(=O)Cc1ccc(Cl)cc1; 349.4
fluoro: CC(=O)OCC(=O)CF; CC(=O)O[CH-]C(=O)CF; 350.7
mercapto: CC(=O)OCC(=O)CS; CC(=O)O[CH-]C(=O)CS; 350.8
hydroxymethyl: CC(=O)OCC(=O)CCO; CC(=O)O[CH-]C(=O)CCO; 351.0
acetyl: CC(=O)CC(=O)COC(C)=O; CC(=O)CC(=O)[CH-]OC(C)=O; 351.9
phenyl: CC(=O)OCC(=O)Cc1ccccc1; CC(=O)O[CH-]C(=O)Cc1ccccc1; 352.6
ethynyl: C#CCC(=O)COC(C)=O; C#CCC(=O)[CH-]OC(C)=O; 352.6
methylthio: CSCC(=O)COC(C)=O; CSCC(=O)[CH-]OC(C)=O; 355.3
benzyl: CC(=O)OCC(=O)CCc1ccccc1; CC(=O)O[CH-]C(=O)CCc1ccccc1; 355.8
amino: CC(=O)OCC(=O)CN; CC(=O)O[CH-]C(=O)CN; 356.1
methoxycarbonyl: COC(=O)CC(=O)COC(C)=O; COC(=O)CC(=O)[CH-]OC(C)=O; 356.7
cyclopropyl: CC(=O)OCC(=O)CC1CC1; CC(=O)O[CH-]C(=O)CC1CC1; 358.5
methoxy: COCC(=O)COC(C)=O; COCC(=O)[CH-]OC(C)=O; 359.5
aminomethyl: CC(=O)OCC(=O)CCN; CC(=O)O[CH-]C(=O)CCN; 359.6
methyl: CCC(=O)COC(C)=O; CCC(=O)[CH-]OC(C)=O; 360.2